Tautomeric equilibria, calculated (isolated molecules, 298.15 K, from a machine-learned potential, ±1.5 kJ/mol)

| tautomer A | tautomer B | ΔH (A to B) (kJ/mol) | ΔG (A to B) (kJ/mol) |
| --- | --- | --- | --- |
| NC1CC(S)OC1=O | N=C1CC(S)OC1O | 75 | 77 |
| NC1CC(S)OC1=O | NC1=C(O)OC(S)C1 | 102 | 100 |
| NC1CC(S)OC1=O | NC1=CC(S)OC1O | 71 | 70 |
| COc1c[nH]c(F)n1 | COc1cnc(F)[nH]1 | 9 | 11 |
| NC1CC(C2CC2)CCC1=O | NC1=C(O)CCC(C2CC2)C1 | 24 | 25 |
| NC1CC(C2CC2)CCC1=O | NC1=CC(C2CC2)CCC1O | 38 | 40 |
| NC1CC(C2CC2)CCC1=O | NC1CC(C2CC2)CC=C1O | 38 | 42 |
| NC1CC(C2CC2)CCC1=O | N=C1CC(C2CC2)CCC1O | 15 | 18 |
| NC(N)C(=O)OCCl | NC(N)=C(O)OCCl | 89 | 89 |
| NC(N)C(=O)OCCl | N=C(N)C(O)OCCl | 17 | 19 |